Tautomeric equilibria, computed (isolated molecules, 298.15 K, ±0.5 kcal/mol):

tautomer A	tautomer B	ΔH (A to B) (kcal/mol)	ΔG (A to B) (kcal/mol)	B at equilibrium (%)
CP(C)(=O)C=C(O)OCCl	CP(C)(=O)CC(=O)OCCl	-11.8	-12.4	>99